**Enthalpies of isomers (calculated, gas phase, 298.15 K)**

**C11H12N2O2 (±0.2 kcal/mol)**

isomer	ΔH relative to the lowest isomer listed (kcal/mol)
COCC/C(=N\O)c1ccc(C#N)cc1	0.0
COCC/C(=N/O)c1ccc(C#N)cc1	2.9

**C6H13NO (±0.18 kcal/mol)**

isomer	ΔH relative to the lowest isomer listed (kcal/mol)
N[C@@H]1CC[C@@H](O)CC1	0.0
N[C@@H]1CC[C@H](O)CC1	0.5

**C10H16Si (±0.2 kcal/mol)**

isomer	ΔH relative to the lowest isomer listed (kcal/mol)
[SiH3]/C=C/C=C/C=C/C1CCC1	0.0
[SiH3]/C=C/C=C/C=C\C1CCC1	1.3
[SiH3]/C=C/C=C\C=C\C1CCC1	1.5
[SiH3]/C=C/C=C\C=C/C1CCC1	3.0

**C5H8O2S (±0.18 kcal/mol)**

isomer	ΔH relative to the lowest isomer listed (kcal/mol)
C=C/C=C/S(C)(=O)=O	0.0
C=C/C=C\S(C)(=O)=O	2.4

**C9H9NO6 (±0.7 kcal/mol)**

isomer	ΔH relative to the lowest isomer listed (kcal/mol)
O=C(O)CC(O)(O)c1ccc([N+](=O)[O-])cc1	0.0
O=C(OCO)OCc1ccc([N+](=O)[O-])cc1	15.8

**C5H8FNO (±0.4 kcal/mol)**

isomer	ΔH relative to the lowest isomer listed (kcal/mol)
CC(=O)N/C=C(/C)F	0.0
N#CCC[C@H](F)CO	9.1

**C7H15P (±0.4 kcal/mol)**

isomer	ΔH relative to the lowest isomer listed (kcal/mol)
dimethylphosphinocyclopentane, CP(C)C1CCCC1	0.0
CC(C)/C=C/P(C)C	10.5
CC[C@H]1C[C@@H]1P(C)C	16.9

**C16H12BrN3O3 (±0.3 kcal/mol)**

isomer	ΔH relative to the lowest isomer listed (kcal/mol)
Cc1cc(C#Cc2cc(C(N)=O)c(Br)cc2/C=N/O)ncc1O	0.0
Cc1cc(C#Cc2cc(C(N)=O)c(Br)cc2/C=N\O)ncc1O	2.6